Bond dissociation enthalpies (computed, gas phase, 298.15 K, ±0.5 kcal/mol)

**C[Si](C)(C)OC=CC#N**

{"bond": "C-Si", "radicals_formed": "[CH3] + C[Si](C)OC=CC#N", "bond_dissociation_enthalpy_kcal_per_mol": 95.1}
{"bond": "O-Si", "radicals_formed": "C[Si](C)C + N#CC=C[O]", "bond_dissociation_enthalpy_kcal_per_mol": 100.5}
{"bond": "C-H", "radicals_formed": "[CH2][Si](C)(C)OC=CC#N + [H]", "bond_dissociation_enthalpy_kcal_per_mol": 101.6}
{"bond": "C-H", "radicals_formed": "C[Si](C)(C)O[C]=CC#N + [H]", "bond_dissociation_enthalpy_kcal_per_mol": 107.4}
{"bond": "C-H", "radicals_formed": "C[Si](C)(C)OC=[C]C#N + [H]", "bond_dissociation_enthalpy_kcal_per_mol": 108.1}
{"bond": "C-O", "radicals_formed": "C[Si](C)(C)[O] + [CH]=CC#N", "bond_dissociation_enthalpy_kcal_per_mol": 115.5}
{"bond": "C-C", "radicals_formed": "[CH]=CO[Si](C)(C)C + [C]#N", "bond_dissociation_enthalpy_kcal_per_mol": 135.3}

**C[Si](C)(C)OC=CC(F)F**

{"bond": "C-H", "radicals_formed": "C[Si](C)(C)OC=C[C](F)F + [H]", "bond_dissociation_enthalpy_kcal_per_mol": 92.6}
{"bond": "C-Si", "radicals_formed": "[CH3] + C[Si](C)OC=CC(F)F", "bond_dissociation_enthalpy_kcal_per_mol": 94.5}
{"bond": "C-H", "radicals_formed": "[CH2][Si](C)(C)OC=CC(F)F + [H]", "bond_dissociation_enthalpy_kcal_per_mol": 101.2}
{"bond": "O-Si", "radicals_formed": "C[Si](C)C + [O]C=CC(F)F", "bond_dissociation_enthalpy_kcal_per_mol": 102.4}
{"bond": "C-F", "radicals_formed": "C[Si](C)(C)OC=C[CH]F + [F]", "bond_dissociation_enthalpy_kcal_per_mol": 106.0}
{"bond": "C-H", "radicals_formed": "C[Si](C)(C)O[C]=CC(F)F + [H]", "bond_dissociation_enthalpy_kcal_per_mol": 106.2}
{"bond": "C-C", "radicals_formed": "[CH]=CO[Si](C)(C)C + F[CH]F", "bond_dissociation_enthalpy_kcal_per_mol": 107.1}
{"bond": "C-O", "radicals_formed": "C[Si](C)(C)[O] + [CH]=CC(F)F", "bond_dissociation_enthalpy_kcal_per_mol": 112.4}
{"bond": "C-H", "radicals_formed": "C[Si](C)(C)OC=[C]C(F)F + [H]", "bond_dissociation_enthalpy_kcal_per_mol": 113.5}

**C[Si](C)(C)OC=CC1CC1**

{"bond": "O-Si", "radicals_formed": "C[Si](C)C + [O]C=CC1CC1", "bond_dissociation_enthalpy_kcal_per_mol": 94.2}
{"bond": "C-Si", "radicals_formed": "[CH3] + C[Si](C)OC=CC1CC1", "bond_dissociation_enthalpy_kcal_per_mol": 94.4}
{"bond": "C-H", "radicals_formed": "C[Si](C)(C)OC=C[C]1CC1 + [H]", "bond_dissociation_enthalpy_kcal_per_mol": 95.3}
{"bond": "C-H", "radicals_formed": "[CH2][Si](C)(C)OC=CC1CC1 + [H]", "bond_dissociation_enthalpy_kcal_per_mol": 101.4}
{"bond": "C-H", "radicals_formed": "C[Si](C)(C)O[C]=CC1CC1 + [H]", "bond_dissociation_enthalpy_kcal_per_mol": 106.9}
{"bond": "C-H", "radicals_formed": "C[Si](C)(C)OC=CC1[CH]C1 + [H]", "bond_dissociation_enthalpy_kcal_per_mol": 108.2}
{"bond": "C-H", "radicals_formed": "C[Si](C)(C)OC=[C]C1CC1 + [H]", "bond_dissociation_enthalpy_kcal_per_mol": 108.6}
{"bond": "C-O", "radicals_formed": "C[Si](C)(C)[O] + [CH]=CC1CC1", "bond_dissociation_enthalpy_kcal_per_mol": 110.5}
{"bond": "C-C", "radicals_formed": "[CH]=CO[Si](C)(C)C + [CH]1CC1", "bond_dissociation_enthalpy_kcal_per_mol": 111.7}

**C[Si](C)(C)OC=CC1CCC1**

{"bond": "C-H", "radicals_formed": "C[Si](C)(C)OC=C[C]1CCC1 + [H]", "bond_dissociation_enthalpy_kcal_per_mol": 84.7}
{"bond": "C-Si", "radicals_formed": "[CH3] + C[Si](C)OC=CC1CCC1", "bond_dissociation_enthalpy_kcal_per_mol": 94.4}
{"bond": "O-Si", "radicals_formed": "C[Si](C)C + [O]C=CC1CCC1", "bond_dissociation_enthalpy_kcal_per_mol": 96.3}
{"bond": "C-H", "radicals_formed": "C[Si](C)(C)OC=CC1C[CH]C1 + [H]", "bond_dissociation_enthalpy_kcal_per_mol": 100.3}
{"bond": "C-H", "radicals_formed": "C[Si](C)(C)OC=CC1[CH]CC1 + [H]", "bond_dissociation_enthalpy_kcal_per_mol": 100.7}
{"bond": "C-H", "radicals_formed": "[CH2][Si](C)(C)OC=CC1CCC1 + [H]", "bond_dissociation_enthalpy_kcal_per_mol": 101.4}
{"bond": "C-C", "radicals_formed": "[CH]=CO[Si](C)(C)C + [CH]1CCC1", "bond_dissociation_enthalpy_kcal_per_mol": 103.0}
{"bond": "C-H", "radicals_formed": "C[Si](C)(C)O[C]=CC1CCC1 + [H]", "bond_dissociation_enthalpy_kcal_per_mol": 106.5}
{"bond": "C-H", "radicals_formed": "C[Si](C)(C)OC=[C]C1CCC1 + [H]", "bond_dissociation_enthalpy_kcal_per_mol": 109.5}
{"bond": "C-O", "radicals_formed": "C[Si](C)(C)[O] + [CH]=CC1CCC1", "bond_dissociation_enthalpy_kcal_per_mol": 110.5}

**C[Si](C)(C)OC=CCC(=O)O**

{"bond": "C-C", "radicals_formed": "[CH2]C=CO[Si](C)(C)C + O=[C]O", "bond_dissociation_enthalpy_kcal_per_mol": 76.8}
{"bond": "C-H", "radicals_formed": "C[Si](C)(C)OC=C[CH]C(=O)O + [H]", "bond_dissociation_enthalpy_kcal_per_mol": 78.8}
{"bond": "C-Si", "radicals_formed": "[CH3] + C[Si](C)OC=CCC(=O)O", "bond_dissociation_enthalpy_kcal_per_mol": 94.5}
{"bond": "O-Si", "radicals_formed": "C[Si](C)C + [O]C=CCC(=O)O", "bond_dissociation_enthalpy_kcal_per_mol": 97.7}
{"bond": "C-C", "radicals_formed": "[CH]=CO[Si](C)(C)C + [CH2]C(=O)O", "bond_dissociation_enthalpy_kcal_per_mol": 98.5}
{"bond": "C-H", "radicals_formed": "[CH2][Si](C)(C)OC=CCC(=O)O + [H]", "bond_dissociation_enthalpy_kcal_per_mol": 101.3}
{"bond": "C-H", "radicals_formed": "C[Si](C)(C)O[C]=CCC(=O)O + [H]", "bond_dissociation_enthalpy_kcal_per_mol": 106.7}
{"bond": "O-H", "radicals_formed": "C[Si](C)(C)OC=CCC([O])=O + [H]", "bond_dissociation_enthalpy_kcal_per_mol": 108.3}
{"bond": "C-O", "radicals_formed": "C[Si](C)(C)OC=CC[C]=O + [OH]", "bond_dissociation_enthalpy_kcal_per_mol": 109.0}
{"bond": "C-O", "radicals_formed": "C[Si](C)(C)[O] + [CH]=CCC(=O)O", "bond_dissociation_enthalpy_kcal_per_mol": 111.5}
{"bond": "C-H", "radicals_formed": "C[Si](C)(C)OC=[C]CC(=O)O + [H]", "bond_dissociation_enthalpy_kcal_per_mol": 111.6}

**C[Si](C)(C)OC=CCCO**

{"bond": "C-C", "radicals_formed": "[CH2]C=CO[Si](C)(C)C + [CH2]O", "bond_dissociation_enthalpy_kcal_per_mol": 71.5}
{"bond": "C-H", "radicals_formed": "C[Si](C)(C)OC=C[CH]CO + [H]", "bond_dissociation_enthalpy_kcal_per_mol": 85.1}
{"bond": "C-H", "radicals_formed": "C[Si](C)(C)OC=CC[CH]O + [H]", "bond_dissociation_enthalpy_kcal_per_mol": 93.8}
{"bond": "C-Si", "radicals_formed": "[CH3] + C[Si](C)OC=CCCO", "bond_dissociation_enthalpy_kcal_per_mol": 94.5}
{"bond": "C-O", "radicals_formed": "[CH2]CC=CO[Si](C)(C)C + [OH]", "bond_dissociation_enthalpy_kcal_per_mol": 95.7}
{"bond": "O-Si", "radicals_formed": "C[Si](C)C + [O]C=CCCO", "bond_dissociation_enthalpy_kcal_per_mol": 96.7}
{"bond": "C-H", "radicals_formed": "[CH2][Si](C)(C)OC=CCCO + [H]", "bond_dissociation_enthalpy_kcal_per_mol": 101.3}
{"bond": "C-C", "radicals_formed": "[CH]=CO[Si](C)(C)C + [CH2]CO", "bond_dissociation_enthalpy_kcal_per_mol": 103.2}
{"bond": "O-H", "radicals_formed": "C[Si](C)(C)OC=CCC[O] + [H]", "bond_dissociation_enthalpy_kcal_per_mol": 105.9}
{"bond": "C-H", "radicals_formed": "C[Si](C)(C)O[C]=CCCO + [H]", "bond_dissociation_enthalpy_kcal_per_mol": 106.4}
{"bond": "C-H", "radicals_formed": "C[Si](C)(C)OC=[C]CCO + [H]", "bond_dissociation_enthalpy_kcal_per_mol": 109.9}
{"bond": "C-O", "radicals_formed": "C[Si](C)(C)[O] + [CH]=CCCO", "bond_dissociation_enthalpy_kcal_per_mol": 110.9}

**C[Si](C)(C)OC=CCCl**

{"bond": "C-Cl", "radicals_formed": "[CH2]C=CO[Si](C)(C)C + [Cl]", "bond_dissociation_enthalpy_kcal_per_mol": 68.6}
{"bond": "C-H", "radicals_formed": "C[Si](C)(C)OC=C[CH]Cl + [H]", "bond_dissociation_enthalpy_kcal_per_mol": 83.8}
{"bond": "C-Si", "radicals_formed": "[CH3] + C[Si](C)OC=CCCl", "bond_dissociation_enthalpy_kcal_per_mol": 94.5}
{"bond": "O-Si", "radicals_formed": "C[Si](C)C + [O]C=CCCl", "bond_dissociation_enthalpy_kcal_per_mol": 99.1}
{"bond": "C-C", "radicals_formed": "[CH]=CO[Si](C)(C)C + [CH2]Cl", "bond_dissociation_enthalpy_kcal_per_mol": 101.0}
{"bond": "C-H", "radicals_formed": "[CH2][Si](C)(C)OC=CCCl + [H]", "bond_dissociation_enthalpy_kcal_per_mol": 101.3}
{"bond": "C-H", "radicals_formed": "C[Si](C)(C)O[C]=CCCl + [H]", "bond_dissociation_enthalpy_kcal_per_mol": 106.3}
{"bond": "C-H", "radicals_formed": "C[Si](C)(C)OC=[C]CCl + [H]", "bond_dissociation_enthalpy_kcal_per_mol": 111.7}
{"bond": "C-O", "radicals_formed": "C[Si](C)(C)[O] + [CH]=CCCl", "bond_dissociation_enthalpy_kcal_per_mol": 111.8}

**C[Si](C)(C)OC=CCF**

{"bond": "C-H", "radicals_formed": "C[Si](C)(C)OC=C[CH]F + [H]", "bond_dissociation_enthalpy_kcal_per_mol": 84.6}
{"bond": "C-Si", "radicals_formed": "[CH3] + C[Si](C)OC=CCF", "bond_dissociation_enthalpy_kcal_per_mol": 94.1}
{"bond": "C-F", "radicals_formed": "[CH2]C=CO[Si](C)(C)C + [F]", "bond_dissociation_enthalpy_kcal_per_mol": 96.2}
{"bond": "O-Si", "radicals_formed": "C[Si](C)C + [O]C=CCF", "bond_dissociation_enthalpy_kcal_per_mol": 98.9}
{"bond": "C-H", "radicals_formed": "[CH2][Si](C)(C)OC=CCF + [H]", "bond_dissociation_enthalpy_kcal_per_mol": 101.1}
{"bond": "C-C", "radicals_formed": "[CH]=CO[Si](C)(C)C + [CH2]F", "bond_dissociation_enthalpy_kcal_per_mol": 103.7}
{"bond": "C-H", "radicals_formed": "C[Si](C)(C)O[C]=CCF + [H]", "bond_dissociation_enthalpy_kcal_per_mol": 106.4}
{"bond": "C-H", "radicals_formed": "C[Si](C)(C)OC=[C]CF + [H]", "bond_dissociation_enthalpy_kcal_per_mol": 111.1}
{"bond": "C-O", "radicals_formed": "C[Si](C)(C)[O] + [CH]=CCF", "bond_dissociation_enthalpy_kcal_per_mol": 111.6}